Calculated isomers of C7H11NO2 (isolated molecules, 298.15 K, ±0.2 kcal/mol)

isomer	relative enthalpy (kcal/mol)
C=CC[N@]1C[C@@H]1C(=O)OC	0.0
C=CC[N@]1C[C@H]1C(=O)OC	0.1